**Isomers, computed (gas phase, 298.15 K)**

C2H5NO2Si (±0.16 kcal/mol):

| isomer | enthalpy above the lowest of these (kcal/mol) |
| --- | --- |
| O=[N+]([O-])/C=C/[SiH3] | 0.7 |
| O=[N+]([O-])/C=C\[SiH3] | 0.0 |

C13H11FS (±0.7 kcal/mol):

| isomer | enthalpy above the lowest of these (kcal/mol) |
| --- | --- |
| Fc1ccc([C@@H]2C[C@@H]2c2cccs2)cc1 | 0.0 |
| C#C[C@@H](C=C)S/C=C/c1ccc(F)cc1 | 47.2 |

C10H19NO2 (±0.2 kcal/mol):

| isomer | enthalpy above the lowest of these (kcal/mol) |
| --- | --- |
| CC(=O)[C@@H](O)C[C@H]1CCCCNC1 | 0.3 |
| CC(=O)[C@@H](O)C[C@@H]1CCCCNC1 | 0.0 |